# Proton affinities (calculated, gas phase, 298.15 K, ±2 kJ/mol)

## CCc1ccc(C#N)nn1

ion formed,atom,proton affinity (kJ/mol)
CCc1ccc(C#N)n[nH+]1,N,890
CCc1ccc(C#N)[nH+]n1,N,877
CCc1ccc(C#[NH+])nn1,N,789

## CCc1ccc(C(=O)O)nn1

ion formed,atom,proton affinity (kJ/mol)
CCc1ccc(C(=O)O)[nH+]n1,N,913
CCc1ccc(C(=O)O)n[nH+]1,N,908
CCc1ccc(C(O)=[OH+])nn1,O,832

## CCc1ccc(C(C)(C)C)nn1

ion formed,atom,proton affinity (kJ/mol)
CCc1ccc(C(C)(C)C)[nH+]n1,N,971
CCc1ccc(C(C)(C)C)n[nH+]1,N,965

## CCc1ccc(C(C)=O)nn1

ion formed,atom,proton affinity (kJ/mol)
CCc1ccc(C(C)=O)[nH+]n1,N,926
CCc1ccc(C(C)=O)n[nH+]1,N,926
CCc1ccc(C(C)=[OH+])nn1,O,858

## CCc1ccc(C(C)C)nn1

ion formed,atom,proton affinity (kJ/mol)
CCc1ccc(C(C)C)[nH+]n1,N,965
CCc1ccc(C(C)C)n[nH+]1,N,963

## CCc1ccc(C)nn1

ion formed,atom,proton affinity (kJ/mol)
CCc1ccc(C)n[nH+]1,N,960
CCc1ccc(C)[nH+]n1,N,955

## CCc1ccc(C2CC2)nn1

ion formed,atom,proton affinity (kJ/mol)
CCc1ccc(C2CC2)[nH+]n1,N,964
CCc1ccc(C2CC2)n[nH+]1,N,964

## CCc1ccc(C=O)nn1

ion formed,atom,proton affinity (kJ/mol)
CCc1ccc(C=O)n[nH+]1,N,914
CCc1ccc(C=O)[nH+]n1,N,908
CCc1ccc(C=[OH+])nn1,O,823

## CCc1ccc(CC)nn1

ion formed,atom,proton affinity (kJ/mol)
CCc1ccc(CC)[nH+]n1,N,960

## CCc1ccc(Cc2ccccc2)nn1

ion formed,atom,proton affinity (kJ/mol)
CCc1ccc(Cc2ccccc2)[nH+]n1,N,976
CCc1ccc(Cc2ccccc2)n[nH+]1,N,964

## CCc1ccc(Cl)nn1

ion formed,atom,proton affinity (kJ/mol)
CCc1ccc(Cl)n[nH+]1,N,924
CCc1ccc(Cl)[nH+]n1,N,913

## CCc1ccc(F)nn1

ion formed,atom,proton affinity (kJ/mol)
CCc1ccc(F)n[nH+]1,N,915
CCc1ccc(F)[nH+]n1,N,896